Computed conformers of C=CCC[C@@H](CO)P(C)C (isolated molecules, atoms numbered as in the SMILES, hydrogens last, ±0.4 kJ/mol)

{"conformer": "1", "shape": "C1-C2-C3-C4 -124°; C2-C3-C4-C5 59°; C3-C4-C5-C6 54°; C4-C5-C6-O7 54°; C5-C6-O7-H21 55°", "energy_above_the_lowest_kj_per_mol": 0.00}
{"conformer": "2", "shape": "C1-C2-C3-C4 113°; C2-C3-C4-C5 58°; C3-C4-C5-C6 51°; C4-C5-C6-O7 54°; C5-C6-O7-H21 54°", "energy_above_the_lowest_kj_per_mol": 3.05}
{"conformer": "3", "shape": "C1-C2-C3-C4 118°; C2-C3-C4-C5 -62°; C3-C4-C5-C6 100°; C4-C5-C6-O7 61°; C5-C6-O7-H21 49°", "energy_above_the_lowest_kj_per_mol": 7.46}
{"conformer": "4", "shape": "C1-C2-C3-C4 117°; C2-C3-C4-C5 -62°; C3-C4-C5-C6 95°; C4-C5-C6-O7 -169°; C5-C6-O7-H21 -51°", "energy_above_the_lowest_kj_per_mol": 8.23}
{"conformer": "5", "shape": "C1-C2-C3-C4 126°; C2-C3-C4-C5 -61°; C3-C4-C5-C6 164°; C4-C5-C6-O7 -171°; C5-C6-O7-H21 -55°", "energy_above_the_lowest_kj_per_mol": 9.10}